## Conformers, computed (gas phase, atoms numbered as in the SMILES, hydrogens last, machine-learned potential, ±0.1 kcal/mol)

### COC(=O)c1ccc([C@@H](O)n2ccc(NO)c2)[nH]1

conformer,shape,energy above the lowest (kcal/mol)
1,C1-O2-C3-O4 0°; O2-C3-C5-C6 0°; C7-C8-C9-O10 -161°; C8-C9-O10-H25 -179°; C8-C9-N11-C12 140°,0.00
2,C1-O2-C3-O4 0°; O2-C3-C5-C6 3°; C7-C8-C9-O10 23°; C8-C9-O10-H25 57°; C8-C9-N11-C12 146°,0.18
3,C1-O2-C3-O4 0°; O2-C3-C5-C6 0°; C7-C8-C9-O10 -159°; C8-C9-O10-H25 -178°; C8-C9-N11-C12 137°,0.35
4,C1-O2-C3-O4 0°; O2-C3-C5-C6 1°; C7-C8-C9-O10 23°; C8-C9-O10-H25 55°; C8-C9-N11-C12 143°,0.35
5,C1-O2-C3-O4 0°; O2-C3-C5-C6 -1°; C7-C8-C9-O10 -160°; C8-C9-O10-H25 -177°; C8-C9-N11-C12 139°,0.36

### COc1nnncc1N(C(=O)CN)[P@@](C)CCCO

conformer,shape,energy above the lowest (kcal/mol)
1,C1-O2-C3-N4 4°; C7-C8-N9-C10 132°; C8-N9-C10-O11 160°; N9-C10-C12-N13 155°; C10-C12-N13-H26 -71°,0.00
2,C1-O2-C3-N4 -5°; C7-C8-N9-C10 108°; C8-N9-C10-O11 -7°; N9-C10-C12-N13 -72°; C10-C12-N13-H26 -142°,1.51
3,C1-O2-C3-N4 1°; C7-C8-N9-C10 130°; C8-N9-C10-O11 162°; N9-C10-C12-N13 152°; C10-C12-N13-H26 -69°,1.62
4,C1-O2-C3-N4 0°; C7-C8-N9-C10 91°; C8-N9-C10-O11 -175°; N9-C10-C12-N13 179°; C10-C12-N13-H26 -55°,1.95
5,C1-O2-C3-N4 -4°; C7-C8-N9-C10 -61°; C8-N9-C10-O11 176°; N9-C10-C12-N13 96°; C10-C12-N13-H26 63°,2.18

### NC(=O)N1CSCCC[C@@]1(N)[C@@H](N)S

conformer,shape,energy above the lowest (kcal/mol)
1,H15-N1-C2-O3 -10°; N1-C2-N4-C5 16°; C9-C10-N11-H25 -52°; C9-C10-C12-N13 -58°; C10-C12-N13-H28 -172°; hydrogen bond N11-H···O3 1.99 Å,0.00
2,H15-N1-C2-O3 -10°; N1-C2-N4-C5 21°; C9-C10-N11-H25 179°; C9-C10-C12-N13 -169°; C10-C12-N13-H28 -163°; hydrogen bond N11-H···O3 2.08 Å; hydrogen bond N13-H···O3 2.02 Å,2.96
3,H15-N1-C2-O3 -133°; N1-C2-N4-C5 -166°; C9-C10-N11-H25 -152°; C9-C10-C12-N13 -167°; C10-C12-N13-H28 -169°; hydrogen bond N1-H···N13 1.99 Å,4.70
4,H15-N1-C2-O3 -9°; N1-C2-N4-C5 -173°; C9-C10-N11-H25 -162°; C9-C10-C12-N13 77°; C10-C12-N13-H28 -173°,4.78
5,H15-N1-C2-O3 -10°; N1-C2-N4-C5 17°; C9-C10-N11-H25 58°; C9-C10-C12-N13 166°; C10-C12-N13-H28 177°,5.59

### NC(=O)N1CSCCC[C@@]1(N)[C@H](N)S

conformer,shape,energy above the lowest (kcal/mol)
1,H15-N1-C2-O3 14°; N1-C2-N4-C5 -178°; C9-C10-N11-H25 -59°; C9-C10-C12-N13 64°; C10-C12-N13-H28 68°; hydrogen bond N1-H···N11 1.95 Å,0.00
2,H15-N1-C2-O3 -12°; N1-C2-N4-C5 20°; C9-C10-N11-H25 63°; C9-C10-C12-N13 65°; C10-C12-N13-H28 -89°; hydrogen bond N11-H···O3 2.01 Å,0.43
3,H15-N1-C2-O3 13°; N1-C2-N4-C5 179°; C9-C10-N11-H25 -58°; C9-C10-C12-N13 67°; C10-C12-N13-H28 -67°; hydrogen bond N1-H···N11 1.95 Å,2.22
4,H15-N1-C2-O3 148°; N1-C2-N4-C5 -30°; C9-C10-N11-H25 60°; C9-C10-C12-N13 71°; C10-C12-N13-H28 172°,3.05
5,H15-N1-C2-O3 152°; N1-C2-N4-C5 174°; C9-C10-N11-H25 -52°; C9-C10-C12-N13 86°; C10-C12-N13-H28 -30°; hydrogen bond N1-H···N11 2.03 Å,3.15

### C#CC[C@@H](CO)CCOC

conformer,shape,energy above the lowest (kcal/mol)
1,C2-C3-C4-C5 177°; C3-C4-C5-O6 70°; C4-C5-O6-H17 78°; C3-C4-C7-C8 -175°; C4-C7-C8-O9 78°; hydrogen bond O6-H···O9 2.01 Å,0.00
2,C2-C3-C4-C5 -65°; C3-C4-C5-O6 -164°; C4-C5-O6-H17 -68°; C3-C4-C7-C8 168°; C4-C7-C8-O9 79°; hydrogen bond O6-H···O9 1.83 Å,1.06
3,C2-C3-C4-C5 64°; C3-C4-C5-O6 -167°; C4-C5-O6-H17 -67°; C3-C4-C7-C8 170°; C4-C7-C8-O9 79°; hydrogen bond O6-H···O9 1.83 Å,1.15
4,C2-C3-C4-C5 66°; C3-C4-C5-O6 55°; C4-C5-O6-H17 66°; C3-C4-C7-C8 -57°; C4-C7-C8-O9 -76°; hydrogen bond O6-H···O9 1.83 Å,1.18
5,C2-C3-C4-C5 178°; C3-C4-C5-O6 51°; C4-C5-O6-H17 65°; C3-C4-C7-C8 -58°; C4-C7-C8-O9 -70°; hydrogen bond O6-H···O9 1.83 Å,1.37

### C[Si](C)(C)/C=C\O[Si](C)(C)C

conformer,shape,energy above the lowest (kcal/mol)
1,C1-Si2-C5-C6 -180°; C5-C6-O7-Si8 -180°; C6-O7-Si8-C9 61°,0.00
2,C1-Si2-C5-C6 62°; C5-C6-O7-Si8 162°; C6-O7-Si8-C9 57°,0.00
3,C1-Si2-C5-C6 61°; C5-C6-O7-Si8 -164°; C6-O7-Si8-C9 -176°,0.01
4,C1-Si2-C5-C6 177°; C5-C6-O7-Si8 -155°; C6-O7-Si8-C9 -61°,0.02
5,C1-Si2-C5-C6 129°; C5-C6-O7-Si8 -172°; C6-O7-Si8-C9 -58°,0.88